# Calculated enthalpies of isomers (isolated molecules, 298.15 K, machine-learned potential, ±0.8 kJ/mol)

## C5H8BrN

isomer,enthalpy above the lowest of these (kJ/mol)
NC/C=C\C=C\Br,9
NC/C=C\C=C/Br,8
NC/C=C/C=C/Br,3
NC/C=C/C=C\Br,0

## C11H19NO2

isomer,enthalpy above the lowest of these (kJ/mol)
C1CC[C@H]2[C@H](OC1)OC[C@@H]1CCN[C@H]12,34
C1CC[C@H]2[C@H](OC1)OC[C@H]1CCN[C@@H]12,2
C1CC[C@H]2[C@H](OC1)OC[C@H]1CCN[C@H]12,1
C1CC[C@H]2[C@H](OC1)OC[C@@H]1CCN[C@@H]12,0

## C6H10N2

isomer,enthalpy above the lowest of these (kJ/mol)
CC/C(CC#N)=N/C,3
CC/C(CC#N)=N\C,0